Computed bond dissociation enthalpies (isolated molecules, 298.15 K, some bonds left out, from a machine-learned potential, ±0.019 eV):

Oc1cc(C2CC2)no1

bond  radicals formed                             bond dissociation enthalpy (eV)
O-H   [O]c1cc(C2CC2)no1 + [H] (hydrogen atom)     3.336
C-H   Oc1cc([C]2CC2)no1 + [H] (hydrogen atom)     4.420
C-H   Oc1cc(C2[CH]C2)no1 + [H] (hydrogen atom)    4.798
C-C   Oc1c[c]no1 + [CH]1CC1                       5.112
C-O   [OH] (hydroxyl radical) + [c]1cc(C2CC2)no1  5.119
C-H   Oc1[c]c(C2CC2)no1 + [H] (hydrogen atom)     5.313

Oc1cc(Cl)no1

bond  radicals formed                        bond dissociation enthalpy (eV)
O-H   [O]c1cc(Cl)no1 + [H] (hydrogen atom)   3.436
C-Cl  Oc1c[c]no1 + [Cl] (chlorine atom)      4.228
C-O   [OH] (hydroxyl radical) + Clc1c[c]on1  5.170
C-H   Oc1[c]c(Cl)no1 + [H] (hydrogen atom)   5.379

Oc1cc(Cl)on1

bond  radicals formed                        bond dissociation enthalpy (eV)
O-H   [O]c1cc(Cl)on1 + [H] (hydrogen atom)   4.065
C-Cl  Oc1c[c]on1 + [Cl] (chlorine atom)      4.313
C-O   [OH] (hydroxyl radical) + Clc1c[c]no1  5.090
C-H   Oc1[c]c(Cl)on1 + [H] (hydrogen atom)   5.354

Oc1cc(F)no1

bond  radicals formed                       bond dissociation enthalpy (eV)
O-H   [O]c1cc(F)no1 + [H] (hydrogen atom)   3.439
C-O   [OH] (hydroxyl radical) + Fc1c[c]on1  5.197
C-H   Oc1[c]c(F)no1 + [H] (hydrogen atom)   5.389
C-F   Oc1c[c]no1 + [F] (fluorine atom)      5.524

Oc1cc(S)no1

bond  radicals formed                       bond dissociation enthalpy (eV)
O-H   [O]c1cc(S)no1 + [H] (hydrogen atom)   3.403
S-H   Oc1cc([S])no1 + [H] (hydrogen atom)   3.674
C-S   Oc1c[c]no1 + [SH] (sulfanyl radical)  3.965
C-O   [OH] (hydroxyl radical) + Sc1c[c]on1  5.154
C-H   Oc1[c]c(S)no1 + [H] (hydrogen atom)   5.345

Oc1cc(S)on1

bond  radicals formed                       bond dissociation enthalpy (eV)
S-H   Oc1cc([S])on1 + [H] (hydrogen atom)   3.413
O-H   [O]c1cc(S)on1 + [H] (hydrogen atom)   4.021
C-S   Oc1c[c]on1 + [SH] (sulfanyl radical)  4.036

Sc1cc(Br)no1

bond  radicals formed                        bond dissociation enthalpy (eV)
S-H   [S]c1cc(Br)no1 + [H] (hydrogen atom)   3.432
C-S   [SH] (sulfanyl radical) + Brc1c[c]on1  4.040

Sc1cc(Br)on1

bond  radicals formed                        bond dissociation enthalpy (eV)
C-Br  Sc1c[c]on1 + [Br] (bromine atom)       3.649
S-H   [S]c1cc(Br)on1 + [H] (hydrogen atom)   3.681
C-S   [SH] (sulfanyl radical) + Brc1c[c]no1  3.976
C-H   Sc1[c]c(Br)on1 + [H] (hydrogen atom)   5.326